A distorted molecule: calculated positions (Å), displacements from the relaxed shape (Å), forces (eV/Å, ±0.009) and work on the way back, half of force times distance (eV); atoms in the order of the SMILES, hydrogens last

CC(=O)/C=C/C=C/C(F)F

Positions:
C1 -2.62 0.87 1.66
C2 -2.70 0.68 0.17
O3 -3.74 0.84 -0.44
C4 -1.48 0.28 -0.58
C5 -0.28 0.07 -0.01
C6 0.89 -0.32 -0.76
C7 2.09 -0.53 -0.19
C8 3.28 -0.93 -0.98
F9 3.76 -2.12 -0.53
F10 4.57 0.25 -0.77
H11 -2.32 -0.06 2.15
H12 -1.88 1.63 1.91
H13 -3.59 1.17 2.02
H14 -1.62 0.17 -1.64
H15 -0.16 0.19 1.06
H16 0.78 -0.44 -1.83
H17 2.24 -0.42 0.87
H18 3.08 -1.03 -2.05

Displacements:
C1 0.00 0.00 0.00
C2 0.00 0.00 0.00
O3 0.00 0.00 0.00
C4 0.00 0.00 0.00
C5 0.00 0.00 0.00
C6 0.00 0.00 0.00
C7 0.00 0.00 0.00
C8 0.00 0.00 0.00
F9 0.00 0.00 0.00
F10 0.30 0.27 0.05
H11 0.00 0.00 0.00
H12 0.00 0.00 0.00
H13 0.00 0.00 0.00
H14 0.00 0.00 0.00
H15 0.00 0.00 0.00
H16 0.00 0.00 0.00
H17 0.00 0.00 0.00
H18 0.00 0.00 0.00

Forces:
C1 0.02 -0.01 -0.01
C2 -0.13 0.05 0.03
O3 0.09 -0.02 0.01
C4 0.06 -0.02 -0.07
C5 0.00 -0.09 0.08
C6 0.02 0.04 -0.24
C7 1.07 0.49 0.15
C8 1.50 0.69 0.87
F9 0.19 1.45 -0.28
F10 -3.50 -3.17 -0.57
H11 0.00 0.00 0.00
H12 0.01 0.01 0.00
H13 -0.02 0.00 0.00
H14 0.00 -0.01 0.00
H15 0.01 0.00 -0.01
H16 0.00 0.05 -0.01
H17 -0.03 -0.04 0.01
H18 0.71 0.57 0.03

Work:
C1 0.00
C2 0.00
O3 0.00
C4 0.00
C5 0.00
C6 0.00
C7 0.00
C8 0.00
F9 0.00
F10 0.97
H11 0.00
H12 0.00
H13 0.00
H14 0.00
H15 0.00
H16 0.00
H17 0.00
H18 0.00

Sum of the work: 0.97 eV. Energy above the relaxed shape: 1.44 eV